**Computed vibrations (gas phase, harmonic)**

CCc1cccc(F)n1, C7H8FN:

Vibrational wavenumbers, cm⁻¹: 46, 132, 216, 222, 299, 345, 461, 474, 548, 559, 670, 729, 752, 793, 817, 898, 938, 1003, 1007, 1016, 1081, 1096, 1117, 1165, 1245, 1276, 1302, 1316, 1377, 1410, 1478, 1490, 1492, 1505, 1519, 1627, 1653, 3043, 3054, 3098, 3121, 3134, 3195, 3210, 3232
Zero-point energy: 3.730 eV
Entropy at 298.15 K (vibrations below 60 cm^-1 counted as 60): 368.7 J/(mol K)
Rotational constants (GHz): 2.809, 1.271, 0.933

CCc1cccc(N(C)C)n1, C9H14N2:

Vibrational wavenumbers, cm⁻¹: 40, 60, 117, 127, 138, 173, 200, 244, 266, 312, 375, 409, 462, 498, 552, 566, 678, 708, 746, 788, 810, 866, 875, 979, 994, 998, 1025, 1086, 1092, 1095, 1119, 1132, 1166, 1185, 1216, 1251, 1282, 1288, 1324, 1368, 1405, 1409, 1442, 1468, 1476, 1490, 1491, 1500, 1503, 1513, 1517, 1521, 1545, 1625, 1643, 2988, 2996, 3040, 3048, 3089, 3092, 3102, 3116, 3130, 3137, 3173, 3184, 3206, 3232
Zero-point energy: 5.932 eV
Entropy at 298.15 K (vibrations below 60 cm^-1 counted as 60): 442.0 J/(mol K)
Rotational constants (GHz): 1.788, 0.809, 0.587

CCc1cccc(OC(C)=O)n1, C9H11NO2:

Vibrational wavenumbers, cm⁻¹: 33, 43, 67, 91, 94, 142, 215, 251, 302, 329, 352, 458, 473, 547, 549, 593, 632, 701, 740, 760, 795, 823, 894, 916, 952, 1003, 1007, 1013, 1038, 1069, 1082, 1096, 1118, 1168, 1233, 1249, 1271, 1289, 1308, 1373, 1408, 1410, 1468, 1481, 1487, 1490, 1492, 1504, 1518, 1621, 1650, 1828, 3043, 3052, 3068, 3096, 3121, 3134, 3145, 3184, 3192, 3207, 3225
Zero-point energy: 5.077 eV
Entropy at 298.15 K (vibrations below 60 cm^-1 counted as 60): 455.3 J/(mol K)
Rotational constants (GHz): 1.506, 0.651, 0.507

CN(C)c1cccc(C#N)n1, C8H9N3:

Vibrational wavenumbers, cm⁻¹: 72, 102, 110, 128, 139, 164, 246, 276, 389, 393, 444, 473, 505, 556, 594, 677, 700, 737, 808, 876, 879, 986, 999, 1023, 1090, 1108, 1136, 1161, 1188, 1215, 1238, 1296, 1334, 1413, 1447, 1462, 1470, 1490, 1502, 1515, 1522, 1554, 1609, 1646, 2286, 3003, 3019, 3086, 3114, 3148, 3167, 3199, 3228, 3233
Zero-point energy: 4.349 eV
Entropy at 298.15 K (vibrations below 60 cm^-1 counted as 60): 422.2 J/(mol K)
Rotational constants (GHz): 2.071, 0.791, 0.578

CN(C)c1cccc(C=O)n1, C8H10N2O:

Vibrational wavenumbers, cm⁻¹: 67, 97, 118, 133, 150, 178, 217, 273, 294, 376, 426, 442, 539, 554, 611, 654, 741, 767, 809, 890, 892, 990, 1004, 1021, 1022, 1088, 1102, 1135, 1163, 1184, 1217, 1253, 1289, 1342, 1381, 1410, 1446, 1469, 1472, 1491, 1501, 1514, 1523, 1551, 1611, 1648, 1761, 2969, 2996, 3010, 3086, 3110, 3143, 3166, 3192, 3226, 3230
Zero-point energy: 4.646 eV
Entropy at 298.15 K (vibrations below 60 cm^-1 counted as 60): 424.9 J/(mol K)
Rotational constants (GHz): 2.291, 0.726, 0.556

CN(C)c1cccc(Cl)n1, C7H9ClN2:

Vibrational wavenumbers, cm⁻¹: 69, 114, 117, 153, 182, 208, 258, 333, 399, 419, 453, 530, 557, 645, 683, 736, 791, 835, 860, 986, 994, 1004, 1089, 1107, 1134, 1163, 1168, 1183, 1218, 1288, 1321, 1404, 1445, 1454, 1467, 1490, 1501, 1513, 1521, 1550, 1603, 1644, 2998, 3011, 3087, 3110, 3142, 3168, 3193, 3234, 3239
Zero-point energy: 4.139 eV
Entropy at 298.15 K (vibrations below 60 cm^-1 counted as 60): 409.5 J/(mol K)
Rotational constants (GHz): 2.112, 0.769, 0.569